Bonds broken and formed (calculated, gas phase, 298.15 K, bond dissociation enthalpies in kcal/mol, machine-learned potential, ±0.4 kcal/mol):

CC(O)=CO + OO -> O + CC(O)=C(O)O: ΔH -67.8 kcal/mol
  broken: H-C in CC(O)=CO 111.7, O-O in OO 50.1
  formed: H-O in O 118.6, C-O in CC(O)=C(O)O 111.0